Calculated positions (Å) and forces (meV/Å, ±9), distorted molecules. Atoms in the order of the SMILES, hydrogens last

**CN(C)[C@@H](C[N+](=O)[O-])N=O**

Energy above the relaxed shape: 333 meV

atom x y z Fx Fy Fz
C1 0.127 2.072 -0.462 326 -1810 -3248
N2 -0.153 0.609 -0.427 983 1037 -911
C3 0.292 -0.011 -1.701 -534 -1412 403
C4 0.402 0.005 0.745 -393 -1927 -832
C5 -0.294 -1.352 0.992 894 -132 721
N6 -1.759 -1.124 1.068 547 150 214
O7 -2.128 -0.382 1.972 -307 -205 -297
O8 -2.455 -1.671 0.231 -173 158 235
N9 1.905 -0.136 0.680 397 -2137 229
O10 2.293 -1.309 0.851 -712 2277 -318
H11 -0.417 2.472 -1.337 244 -98 443
H12 -0.252 2.494 0.378 -973 1337 2570
H13 1.185 2.299 -0.606 69 -2 184
H14 0.010 -1.110 -1.702 504 1227 107
H15 1.374 0.091 -1.905 -403 26 120
H16 -0.284 0.408 -2.524 98 257 121
H17 0.203 0.621 1.579 -114 867 943
H18 -0.114 -2.097 0.235 -10 54 -367
H19 0.058 -1.788 1.943 -445 334 -316

**Cc1ccc([C@@H]2C[C@H]2/C=C\CC#N)cc1**

Energy above the relaxed shape: 10501 meV

atom x y z Fx Fy Fz
C1 -4.194 1.586 1.204 -337 783 -6553
C2 -2.843 1.002 0.486 -11124 172 4012
C3 -2.963 -0.306 0.164 4679 -3213 -861
C4 -1.749 -0.915 -0.231 1899 5090 -769
C5 -0.632 0.046 -0.472 1738 -1397 -1149
C6 0.887 -0.335 -1.213 -7716 -7617 3419
C7 0.780 -1.667 -1.987 7994 4471 -1074
C8 1.494 -1.786 -0.667 -9579 1712 -1955
C9 2.771 -2.034 -0.478 1988 9547 9281
C10 3.490 -1.110 0.362 -1362 -612 -1087
C11 2.934 0.137 1.226 -4095 -18107 4487
C12 2.924 1.221 0.736 5494 24126 -11850
N13 3.400 2.303 0.190 -4190 -7589 3886
C14 -0.790 1.368 -0.226 934 3088 1542
C15 -2.004 1.924 0.439 9572 3346 -4168
H16 -4.104 1.445 2.162 344 -844 5375
H17 -4.346 2.722 1.018 256 -2034 54
H18 -5.038 0.983 0.794 286 791 477
H19 -3.703 -0.971 0.463 -1857 -366 265
H20 -1.366 -1.769 -0.648 -787 -3057 -303
H21 1.449 0.454 -1.255 3431 4068 -1119
H22 -0.026 -2.142 -2.224 -5085 -2357 -829
H23 1.482 -1.630 -2.881 -805 -313 1050
H24 0.731 -2.265 -0.038 596 304 541
H25 3.392 -2.514 -0.911 7024 -7058 -5915
H26 4.575 -1.122 0.443 -142 -395 -148
H27 1.850 -0.108 1.525 1072 -183 -295
H28 3.431 0.056 2.100 1826 -38 3030
H29 0.092 2.075 -0.370 -1157 -976 -76
H30 -1.970 3.040 0.472 -896 -1340 730